Computed conformers of C[Si](C)(C)[C@H](Cl)CC[C@H]1CO1 (isolated molecules, atoms numbered as in the SMILES, hydrogens last, from a machine-learned potential, ±0.1 kcal/mol)

conformer: shape, ΔE (kcal/mol)
1: C1-Si2-C5-Cl6 -59°; Si2-C5-C7-C8 -177°; C5-C7-C8-C9 176°; C7-C8-C9-C10 -142°, 0.00
2: C1-Si2-C5-Cl6 -177°; Si2-C5-C7-C8 -173°; C5-C7-C8-C9 70°; C7-C8-C9-C10 -147°, 0.31
3: C1-Si2-C5-Cl6 -178°; Si2-C5-C7-C8 -175°; C5-C7-C8-C9 178°; C7-C8-C9-C10 94°, 0.84
4: C1-Si2-C5-Cl6 -177°; Si2-C5-C7-C8 179°; C5-C7-C8-C9 57°; C7-C8-C9-C10 86°, 1.24
5: C1-Si2-C5-Cl6 48°; Si2-C5-C7-C8 59°; C5-C7-C8-C9 177°; C7-C8-C9-C10 -141°, 1.57